Geometry (calculated, isolated molecules, Å, at the energy minimum)

CS(=O)(=O)c1nc2ccc(N)cc2[nH]1, C8H9N3O2S

23
CS(=O)(=O)c1nc2ccc(N)cc2[nH]1 C8H9N3O2S
H -0.131 -3.046 0.206
H -1.014 -0.091 -3.907
C 0.128 -2.121 0.700
O -0.935 2.986 -2.225
C 0.804 0.318 2.018
H 0.349 1.075 -3.810
H 1.686 -0.170 4.388
H 1.064 1.242 2.516
H 1.003 -3.053 2.406
C -0.729 0.957 -3.872
C -0.171 -0.890 0.109
H 1.605 -1.828 4.328
S -1.470 1.672 -2.447
C 1.092 -0.912 2.593
N -0.241 1.306 -0.060
C 0.753 -2.116 1.928
C -0.802 0.693 -1.145
O -2.882 1.475 -2.527
H -0.143 2.301 0.041
N 1.779 -0.986 3.806
N -0.787 -0.609 -1.100
C 0.174 0.298 0.776
H -1.134 1.500 -4.723

Rotational constants (GHz): 1.975, 0.315, 0.288

CS(=O)(=O)c1nc2ccc(O)cc2[nH]1, C8H8N2O3S

22
CS(=O)(=O)c1nc2ccc(O)cc2[nH]1 C8H8N2O3S
O 1.264 3.030 2.142
C -0.177 -0.834 0.437
H 3.801 2.892 0.957
C -1.483 -2.752 -0.091
H -0.653 1.981 -0.995
N 0.787 -0.029 1.024
H -3.332 -3.477 -1.477
N -0.410 1.171 -0.450
H 3.381 1.681 -0.295
H 0.119 -2.769 1.345
C -0.939 -0.096 -0.488
C -1.979 -0.650 -1.231
O 1.236 3.469 -0.301
H 3.306 1.240 1.444
H -1.725 -3.799 0.040
C -0.455 -2.187 0.639
S 1.520 2.600 0.806
H -2.567 -0.090 -1.942
C 3.181 2.032 0.712
C -2.232 -1.991 -1.012
O -3.243 -2.556 -1.731
C 0.601 1.133 0.467

Rotational constants (GHz): 1.980, 0.313, 0.287

CSc1ccc2nc(C(=O)O)[nH]c2c1, C9H8N2O2S

22
CSc1ccc2nc(C(=O)O)[nH]c2c1 C9H8N2O2S
C -3.744 -0.066 -2.092
C 3.120 0.406 2.795
H -3.509 -1.073 -2.427
S -2.380 1.073 -2.414
H -4.591 0.307 -2.664
H 1.305 2.142 1.702
C 2.113 0.208 1.729
H -3.995 -0.070 -1.035
C 0.905 -0.654 0.207
C 0.496 0.686 0.334
H 0.599 -2.515 -0.844
O 3.832 -0.688 3.066
C 0.285 -1.488 -0.729
C -1.132 0.396 -1.360
N 1.925 -0.925 1.099
H -0.864 2.256 -0.315
H 3.514 -1.391 2.477
H -1.192 -1.556 -2.265
C -0.533 1.234 -0.431
O 3.271 1.458 3.355
N 1.294 1.211 1.322
C -0.716 -0.948 -1.509

Rotational constants (GHz): 2.203, 0.268, 0.245